Bond dissociation enthalpy by substituent, calculated (gas phase, 298.15 K, ±2 kJ/mol):

substituent: molecule, product, bond dissociation enthalpy (kJ/mol)
- aminomethyl: NCc1ccnc(N)n1, NCc1c[c]nc(N)n1 + [H], 444.4
- isopropyl: CC(C)c1ccnc(N)n1, CC(C)c1c[c]nc(N)n1 + [H], 445.1
- tert-butyl: CC(C)(C)c1ccnc(N)n1, CC(C)(C)c1c[c]nc(N)n1 + [H], 445.1
- H: Nc1ncccn1, Nc1n[c]ccn1 + [H], 445.2
- ethyl: CCc1ccnc(N)n1, CCc1c[c]nc(N)n1 + [H], 445.3
- vinyl: C=Cc1ccnc(N)n1, C=Cc1c[c]nc(N)n1 + [H], 446.0
- cyclopropyl: Nc1nccc(C2CC2)n1, Nc1n[c]cc(C2CC2)n1 + [H], 446.0
- benzyl: Nc1nccc(Cc2ccccc2)n1, Nc1n[c]cc(Cc2ccccc2)n1 + [H], 446.3
- phenyl: Nc1nccc(-c2ccccc2)n1, Nc1n[c]cc(-c2ccccc2)n1 + [H], 446.7
- ethynyl: C#Cc1ccnc(N)n1, C#Cc1c[c]nc(N)n1 + [H], 447.2
- dimethylamino: CN(C)c1ccnc(N)n1, CN(C)c1c[c]nc(N)n1 + [H], 447.3
- acetyl: CC(=O)c1ccnc(N)n1, CC(=O)c1c[c]nc(N)n1 + [H], 447.3
- methoxycarbonyl: COC(=O)c1ccnc(N)n1, COC(=O)c1c[c]nc(N)n1 + [H], 447.7
- methylsulfonyl: CS(=O)(=O)c1ccnc(N)n1, CS(=O)(=O)c1c[c]nc(N)n1 + [H], 447.7
- mercapto: Nc1nccc(S)n1, Nc1n[c]cc(S)n1 + [H], 447.7
- bromo: Nc1nccc(Br)n1, Nc1n[c]cc(Br)n1 + [H], 447.8
- formyl: Nc1nccc(C=O)n1, Nc1n[c]cc(C=O)n1 + [H], 447.9
- amino: Nc1ccnc(N)n1, Nc1c[c]nc(N)n1 + [H], 447.9
- methylthio: CSc1ccnc(N)n1, CSc1c[c]nc(N)n1 + [H], 448.0
- trifluoromethyl: Nc1nccc(C(F)(F)F)n1, Nc1n[c]cc(C(F)(F)F)n1 + [H], 448.1
- carbamoyl: NC(=O)c1ccnc(N)n1, NC(=O)c1c[c]nc(N)n1 + [H], 448.3
- hydroxymethyl: Nc1nccc(CO)n1, Nc1n[c]cc(CO)n1 + [H], 448.5
- cyano: N#Cc1ccnc(N)n1, N#Cc1c[c]nc(N)n1 + [H], 448.6
- chloro: Nc1nccc(Cl)n1, Nc1n[c]cc(Cl)n1 + [H], 448.8
- acetoxy: CC(=O)Oc1ccnc(N)n1, CC(=O)Oc1c[c]nc(N)n1 + [H], 449.1
- acetamido: CC(=O)Nc1ccnc(N)n1, CC(=O)Nc1c[c]nc(N)n1 + [H], 449.7
- carboxy: Nc1nccc(C(=O)O)n1, Nc1n[c]cc(C(=O)O)n1 + [H], 449.8
- methoxy: COc1ccnc(N)n1, COc1c[c]nc(N)n1 + [H], 450.5
- hydroxy: Nc1nccc(O)n1, Nc1n[c]cc(O)n1 + [H], 450.6
- nitro: Nc1nccc([N+](=O)[O-])n1, Nc1n[c]cc([N+](=O)[O-])n1 + [H], 451.2
- fluoro: Nc1nccc(F)n1, Nc1n[c]cc(F)n1 + [H], 451.3